# Tautomers, computed (isolated molecules, 298.15 K, ±1.7 kJ/mol)

tautomer A	tautomer B	ΔH (A to B) (kJ/mol)	ΔG (A to B) (kJ/mol)
O=CC1COC(Br)C1	OC=C1COC(Br)C1	32.6	31.8
O=CC1COC(C=O)C1	O=CC1CC(=CO)CO1	36.0	33.3
O=CC1COC(C=O)C1	O=CC1COC(=CO)C1	20.4	19.0
O=CC1COC(C=O)C1	OC=C1COC(=CO)C1	55.6	54.9
O=CC1COC(CO)C1	OC=C1COC(CO)C1	36.1	34.9
O=CC1COC(Cc2ccccc2)C1	OC=C1COC(Cc2ccccc2)C1	34.8	31.5
O=CC1COC(O)C1	OC=C1COC(O)C1	35.8	35.9
O=CC1COC(S)C1	OC=C1COC(S)C1	36.7	36.4
O=CC1COC(c2ccccc2)C1	OC=C1COC(c2ccccc2)C1	33.1	34.0
O=[N+]([O-])C1CC(CO)CO1	[O-][NH+](O)C1=CC(CO)CO1	155.1	152.7
O=[N+]([O-])C1CC(CO)CO1	[O-][N+](O)=C1CC(CO)CO1	63.2	62.3
O=[N+]([O-])C1CC(F)CO1	[O-][N+](O)=C1CC(F)CO1	63.0	62.0
O=[N+]([O-])C1CC(F)CO1	[O-][NH+](O)C1=CC(F)CO1	151.5	149.6
O=[N+]([O-])C1CC(c2ccccc2)CO1	[O-][NH+](O)C1=CC(c2ccccc2)CO1	155.2	153.5
O=[N+]([O-])C1CC(c2ccccc2)CO1	[O-][N+](O)=C1CC(c2ccccc2)CO1	63.3	63.0
O=[N+]([O-])C1COC(Br)C1	[O-][N+](O)=C1COC(Br)C1	46.8	46.5
O=[N+]([O-])C1COC(C2CC2)C1	[O-][N+](O)=C1COC(C2CC2)C1	48.2	47.0